Reaction energies, computed (isolated molecules, 298.15 K, machine-learned potential, ±4 kJ/mol)

reaction: type; ΔH (kJ/mol); Gibbs energy of reaction (kJ/mol)
- C=Cc1ccc2cc(CO)oc2c1 + methane, C ⇌ ethylene, C=C + Cc1ccc2cc(CO)oc2c1: exchange of groups with methane; 30; 23
- C=Cc1ccc2cc(CO)oc2c1 + water, O ⇌ CC(O)c1ccc2cc(CO)oc2c1: addition of water to the C=C bond; -41; 6
- C=Cc1ccc2cc(CO)oc2c1 + hydrogen, [H][H] ⇌ CCc1ccc2cc(CO)oc2c1: hydrogenation of the C=C bond; -117; -82
- C=Cc1ccc2cc(CO)oc2c1 + nitric acid, O[N+](=O)[O-] ⇌ C=Cc1ccc2cc(CO)oc2c1[N+](=O)[O-] + water, O: nitration of the aromatic ring with nitric acid; -96; -90
- C=Cc1ccc2cc(F)oc2c1 + hydrogen, [H][H] ⇌ CCc1ccc2cc(F)oc2c1: hydrogenation of the C=C bond; -118; -82
- C=Cc1ccc2cc(F)oc2c1 + chlorine, ClCl ⇌ C=Cc1cc(Cl)c2cc(F)oc2c1 + hydrogen chloride, Cl: chlorination of the aromatic ring; -122; -120
- C=Cc1ccc2cc(F)oc2c1 + nitric acid, O[N+](=O)[O-] ⇌ C=Cc1cc([N+](=O)[O-])c2cc(F)oc2c1 + water, O: nitration of the aromatic ring with nitric acid; -126; -120
- C=Cc1ccc2cc(F)oc2c1 + hydrogen chloride, Cl ⇌ CC(Cl)c1ccc2cc(F)oc2c1: addition of hydrogen chloride to the C=C bond; -59; -13
- C=Cc1ccc2cc(O)oc2c1 + hydrogen chloride, Cl ⇌ Oc1cc2ccc(CCCl)cc2o1: addition of hydrogen chloride to the C=C bond; -53; -9
- C=Cc1ccc2cc(O)oc2c1 + hydrogen, [H][H] ⇌ CCc1ccc2cc(O)oc2c1: hydrogenation of the C=C bond; -116; -81
- C=Cc1ccc2cc(O)oc2c1 + water, O ⇌ OCCc1ccc2cc(O)oc2c1: addition of water to the C=C bond; -31; 17
- C=Cc1ccc2cc(O)oc2c1 + hydrogen bromide, Br ⇌ Oc1cc2ccc(CCBr)cc2o1: addition of hydrogen bromide to the C=C bond; -63; -18
- C=Cc1ccc2cc(OC)oc2c1 + water, O ⇌ COc1cc2ccc(C(C)O)cc2o1: addition of water to the C=C bond; -41; 6
- C=Cc1ccc2cc(OC)oc2c1 + nitric acid, O[N+](=O)[O-] ⇌ C=Cc1ccc2c([N+](=O)[O-])c(OC)oc2c1 + water, O: nitration of the aromatic ring with nitric acid; -110; -106
- C=Cc1ccc2cc(OC)oc2c1 + chlorine, ClCl ⇌ C=Cc1ccc2cc(OCCl)oc2c1 + hydrogen chloride, Cl: chlorination of a saturated carbon; -119; -116
- C=Cc1ccc2cc(OC)oc2c1 + water, O ⇌ COc1cc2ccc(CCO)cc2o1: addition of water to the C=C bond; -31; 17
- C=Cc1ccc2cc(S(C)(=O)=O)oc2c1 + chlorine, ClCl ⇌ C=Cc1ccc2cc(S(=O)(=O)CCl)oc2c1 + hydrogen chloride, Cl: chlorination of a saturated carbon; -95; -91
- C=Cc1ccc2cc(S(C)(=O)=O)oc2c1 + hydrogen, [H][H] ⇌ CCc1ccc2cc(S(C)(=O)=O)oc2c1: hydrogenation of the C=C bond; -119; -83
- C=Cc1ccc2cc(S(C)(=O)=O)oc2c1 + hydrogen chloride, Cl ⇌ CC(Cl)c1ccc2cc(S(C)(=O)=O)oc2c1: addition of hydrogen chloride to the C=C bond; -58; -12
- C=Cc1ccc2cc(S(C)(=O)=O)oc2c1 + chlorine, ClCl ⇌ C=Cc1ccc2cc(S(C)(=O)=O)oc2c1Cl + hydrogen chloride, Cl: chlorination of the aromatic ring; -111; -108
- C=Cc1ccc2cc(S)oc2c1 + hydrogen bromide, Br ⇌ Sc1cc2ccc(CCBr)cc2o1: addition of hydrogen bromide to the C=C bond; -63; -18
- C=Cc1ccc2cc(S)oc2c1 + hydrogen bromide, Br ⇌ CC(Br)c1ccc2cc(S)oc2c1: addition of hydrogen bromide to the C=C bond; -68; -22
- C=Cc1ccc2cc(S)oc2c1 + chlorine, ClCl ⇌ C=Cc1cc(Cl)c2cc(S)oc2c1 + hydrogen chloride, Cl: chlorination of the aromatic ring; -123; -121
- C=Cc1ccc2cc(S)oc2c1 + 1,3-butadiene, C=CC=C ⇌ Sc1cc2ccc(C3CC=CCC3)cc2o1: Diels-Alder reaction with 1,3-butadiene; -156; -94
- C=Cc1ccc2cc(SC)oc2c1 + hydrogen chloride, Cl ⇌ CSc1cc2ccc(C(C)Cl)cc2o1: addition of hydrogen chloride to the C=C bond; -59; -13
- C=Cc1ccc2cc(SC)oc2c1 + hydrogen bromide, Br ⇌ CSc1cc2ccc(C(C)Br)cc2o1: addition of hydrogen bromide to the C=C bond; -63; -16
- C=Cc1ccc2cc(SC)oc2c1 + nitric acid, O[N+](=O)[O-] ⇌ C=Cc1ccc2cc(SC)oc2c1[N+](=O)[O-] + water, O: nitration of the aromatic ring with nitric acid; -96; -90
- C=Cc1ccc2cc(SC)oc2c1 + nitric acid, O[N+](=O)[O-] ⇌ C=Cc1cc([N+](=O)[O-])c2cc(SC)oc2c1 + water, O: nitration of the aromatic ring with nitric acid; -130; -122
- CC(=O)Nc1cc2ccc(C#N)cc2o1 + nitric acid, O[N+](=O)[O-] ⇌ CC(=O)Nc1oc2cc(C#N)ccc2c1[N+](=O)[O-] + water, O: nitration of the aromatic ring with nitric acid; -114; -107
- CC(=O)Nc1cc2ccc(C#N)cc2o1 + chlorine, ClCl ⇌ N#Cc1ccc2cc(NC(=O)CCl)oc2c1 + hydrogen chloride, Cl: chlorination of a saturated carbon; -109; -104
- CC(=O)Nc1cc2ccc(C#N)cc2o1 + water, O ⇌ CC(=O)Nc1cc2ccc(C(N)=O)cc2o1: addition of water to the C≡N bond; -74; -26
- CC(=O)Nc1cc2ccc(C#N)cc2o1 + chlorine, ClCl ⇌ CC(=O)Nc1cc2c(Cl)cc(C#N)cc2o1 + hydrogen chloride, Cl: chlorination of the aromatic ring; -118; -116
- CC(=O)Nc1cc2ccc(C(=O)O)cc2o1 + chlorine, ClCl ⇌ CC(=O)Nc1cc2cc(Cl)c(C(=O)O)cc2o1 + hydrogen chloride, Cl: chlorination of the aromatic ring; -96; -94
- CC(=O)Nc1cc2ccc(C(=O)O)cc2o1 + nitric acid, O[N+](=O)[O-] ⇌ CC(=O)Nc1oc2cc(C(=O)O)ccc2c1[N+](=O)[O-] + water, O: nitration of the aromatic ring with nitric acid; -117; -107
- CC(=O)Nc1cc2ccc(C(=O)O)cc2o1 + chlorine, ClCl ⇌ CC(=O)Nc1cc2c(Cl)cc(C(=O)O)cc2o1 + hydrogen chloride, Cl: chlorination of the aromatic ring; -121; -119
- CC(=O)Nc1cc2ccc(C(=O)O)cc2o1 + water, O ⇌ acetic acid, CC(=O)O + Nc1cc2ccc(C(=O)O)cc2o1: hydrolysis of the C(=O)-N bond; 4; -2
- CC(=O)Nc1cc2ccc(C(C)=O)cc2o1 + chlorine, ClCl ⇌ CC(=O)c1ccc2cc(NC(=O)CCl)oc2c1 + hydrogen chloride, Cl: chlorination of a saturated carbon; -110; -104
- CC(=O)Nc1cc2ccc(C(C)=O)cc2o1 + methylamine, CN ⇌ CN=C(C)c1ccc2cc(NC(C)=O)oc2c1 + water, O: imine formation with methylamine; 4; 9
- CC(=O)Nc1cc2ccc(C(C)=O)cc2o1 + methane, C ⇌ ethane, CC + CC(=O)c1ccc2cc(NC=O)oc2c1: exchange of groups with methane; 39; 38
- CC(=O)Nc1cc2ccc(C(C)=O)cc2o1 + hydrogen, [H][H] ⇌ CC(=O)Nc1cc2ccc(C(C)O)cc2o1: hydrogenation of the C=O bond; -47; -10
- CC(=O)Nc1cc2ccc(C(C)C)cc2o1 + chlorine, ClCl ⇌ CC(=O)Nc1cc2ccc(C(C)CCl)cc2o1 + hydrogen chloride, Cl: chlorination of a saturated carbon; -122; -119
- CC(=O)Nc1cc2ccc(C(C)C)cc2o1 + nitric acid, O[N+](=O)[O-] ⇌ CC(=O)Nc1cc2ccc(C(C)C)c([N+](=O)[O-])c2o1 + water, O: nitration of the aromatic ring with nitric acid; -103; -98
- CC(=O)Nc1cc2ccc(C(C)C)cc2o1 + nitric acid, O[N+](=O)[O-] ⇌ CC(=O)Nc1cc2c([N+](=O)[O-])cc(C(C)C)cc2o1 + water, O: nitration of the aromatic ring with nitric acid; -129; -123
- CC(=O)Nc1cc2ccc(C(C)C)cc2o1 + chlorine, ClCl ⇌ CC(=O)Nc1cc2c(Cl)cc(C(C)C)cc2o1 + hydrogen chloride, Cl: chlorination of the aromatic ring; -124; -123
- CC(=O)Nc1cc2ccc(C(N)=O)cc2o1 + water, O ⇌ acetic acid, CC(=O)O + NC(=O)c1ccc2cc(N)oc2c1: hydrolysis of the C(=O)-N bond; 5; -1
- CC(=O)Nc1cc2ccc(C(N)=O)cc2o1 + nitric acid, O[N+](=O)[O-] ⇌ CC(=O)Nc1cc2ccc(C(N)=O)c([N+](=O)[O-])c2o1 + water, O: nitration of the aromatic ring with nitric acid; -89; -83
- CC(=O)Nc1cc2ccc(C(N)=O)cc2o1 + methane, C ⇌ ethane, CC + NC(=O)c1ccc2cc(NC=O)oc2c1: exchange of groups with methane; 39; 38
- CC(=O)Nc1cc2ccc(C(N)=O)cc2o1 + chlorine, ClCl ⇌ CC(=O)Nc1oc2cc(C(N)=O)ccc2c1Cl + hydrogen chloride, Cl: chlorination of the aromatic ring; -97; -94